Conformers, calculated (gas phase, atoms numbered as in the SMILES, hydrogens last, machine-learned potential, ±0.4 kJ/mol):

CN(C)C/C(CCl)=N\O:

conformer: shape | energy above the lowest (kJ/mol)
- 1: C1-N2-C4-C5 73°; N2-C4-C5-C6 60°; C4-C5-C6-Cl7 66°; C5-N8-O9-H20 -180° | 0.00
- 2: C1-N2-C4-C5 -166°; N2-C4-C5-C6 68°; C4-C5-C6-Cl7 68°; C5-N8-O9-H20 -179° | 0.10
- 3: C1-N2-C4-C5 67°; N2-C4-C5-C6 -141°; C4-C5-C6-Cl7 68°; C5-N8-O9-H20 -16°; hydrogen bond O9-H···N2 1.79 Å | 0.26
- 4: C1-N2-C4-C5 -170°; N2-C4-C5-C6 -140°; C4-C5-C6-Cl7 -57°; C5-N8-O9-H20 -14°; hydrogen bond O9-H···N2 1.79 Å | 2.36
- 5: C1-N2-C4-C5 -64°; N2-C4-C5-C6 -89°; C4-C5-C6-Cl7 -65°; C5-N8-O9-H20 177° | 10.28

CP(C)[C@]1(NC[C@H]2CC[C@H](F)C2)CCCC[C@H](S)C1:

- 1: C1-P2-C4-N5 -76°; P2-C4-N5-C6 -59°; C4-N5-C6-C7 -180°; N5-C6-C7-C8 63°; C16-C17-S18-H46 53° | 0.00
- 2: C1-P2-C4-N5 -77°; P2-C4-N5-C6 -61°; C4-N5-C6-C7 178°; N5-C6-C7-C8 61°; C16-C17-S18-H46 -61° | 0.61
- 3: C1-P2-C4-N5 -63°; P2-C4-N5-C6 -69°; C4-N5-C6-C7 175°; N5-C6-C7-C8 179°; C16-C17-S18-H46 63° | 5.55
- 4: C1-P2-C4-N5 42°; P2-C4-N5-C6 -85°; C4-N5-C6-C7 169°; N5-C6-C7-C8 172°; C16-C17-S18-H46 180° | 6.00
- 5: C1-P2-C4-N5 42°; P2-C4-N5-C6 -84°; C4-N5-C6-C7 173°; N5-C6-C7-C8 -65°; C16-C17-S18-H46 -179° | 8.53

CP(C)[C@]1(NC[C@H]2CC[C@@H](F)C2)CCCC[C@@H](S)C1:

- 1: C1-P2-C4-N5 180°; P2-C4-N5-C6 -174°; C4-N5-C6-C7 -176°; N5-C6-C7-C8 65°; C16-C17-S18-H46 -53° | 0.00
- 2: C1-P2-C4-N5 -42°; P2-C4-N5-C6 -175°; C4-N5-C6-C7 94°; N5-C6-C7-C8 55°; C16-C17-S18-H46 -178° | 3.24
- 3: C1-P2-C4-N5 178°; P2-C4-N5-C6 -175°; C4-N5-C6-C7 -170°; N5-C6-C7-C8 -54°; C16-C17-S18-H46 175° | 4.05
- 4: C1-P2-C4-N5 -44°; P2-C4-N5-C6 -169°; C4-N5-C6-C7 -176°; N5-C6-C7-C8 63°; C16-C17-S18-H46 -54° | 5.18
- 5: C1-P2-C4-N5 -159°; P2-C4-N5-C6 -66°; C4-N5-C6-C7 -95°; N5-C6-C7-C8 -179°; C16-C17-S18-H46 -53° | 5.70